**Bond lengths and angles, computed (gas phase, atoms numbered as in the SMILES, hydrogens last)**

**Brc1cccnc1CC[C@@H]1CC[C@H]2CCCCC[C@@H]21**

bond,length (Å)
Br1-C2,1.892
C2:C3,1.386
C3:C4,1.387
C4:C5,1.388
C5:N6,1.334
N6:C7,1.340
C7-C8,1.498
C8-C9,1.531
C9-C10,1.528
C10-C11,1.530
C11-C12,1.533
C12-C13,1.548
C13-C14,1.527
C14-C15,1.534
C15-C16,1.532
C16-C17,1.530
C17-C18,1.526
C18-C19,1.524
C7:C2,1.399
C19-C10,1.541
C19-C13,1.546

angle,value (degrees)
Br1-C2-C3,118.3
Br1-C2-C7,121.0
C3-C2-C7,120.7
C2-C3-C4,118.1
C3-C4-C5,118.2
C4-C5-N6,123.6
C5-N6-C7,119.1
N6-C7-C8,116.6
N6-C7-C2,120.3
C8-C7-C2,123.1
C7-C8-C9,110.9
C8-C9-C10,113.1
C9-C10-C11,113.0
C9-C10-C19,112.7

**Brc1cccnc1CC[C@@H]1CC[C@H]2CCCCC[C@H]21**

bond,length (Å)
Br1-C2,1.892
C2:C3,1.386
C3:C4,1.387
C4:C5,1.387
C5:N6,1.333
N6:C7,1.341
C7-C8,1.500
C8-C9,1.535
C9-C10,1.521
C10-C11,1.526
C11-C12,1.522
C12-C13,1.538
C13-C14,1.525
C14-C15,1.528
C15-C16,1.524
C16-C17,1.524
C17-C18,1.529
C18-C19,1.524
C7:C2,1.399
C19-C10,1.541
C19-C13,1.562

angle,value (degrees)
Br1-C2-C3,118.3
Br1-C2-C7,121.0
C3-C2-C7,120.7
C2-C3-C4,118.2
C3-C4-C5,118.1
C4-C5-N6,123.6
C5-N6-C7,119.2
N6-C7-C8,116.6
N6-C7-C2,120.2
C8-C7-C2,123.2
C7-C8-C9,112.4
C8-C9-C10,113.9
C9-C10-C11,114.9
C9-C10-C19,113.3